Bonds broken and formed (calculated, isolated molecules, 298.15 K, bond dissociation enthalpies in kJ/mol, ±3 kJ/mol):

CC(=O)C1CN(F)CCO1 + Br -> FN1CCOC(Br)C1 + CC=O: ΔH 48.8 kJ/mol
  broken: C-C in CC(=O)C1CN(F)CCO1 336.8, Br-H in Br 364.7
  formed: C-Br in FN1CCOC(Br)C1 279.8, C-H in CC=O 372.9

CC(=O)C1CN(S(C)(=O)=O)CCO1 + CCl -> C + CS(=O)(=O)N1CCOC(C(=O)CCl)C1: ΔH -0.5 kJ/mol
  broken: H-C in CC(=O)C1CN(S(C)(=O)=O)CCO1 404.7, C-Cl in CCl 349.7
  formed: H-C in C 438.0, C-Cl in CS(=O)(=O)N1CCOC(C(=O)CCl)C1 316.9

CC(=O)C1CN(c2ccccc2)CCO1 + S -> CS + O=CC1CN(c2ccccc2)CCO1: ΔH 52.4 kJ/mol
  broken: C-C in CC(=O)C1CN(c2ccccc2)CCO1 358.0, S-H in S 380.5
  formed: C-S in CS 311.1, C-H in O=CC1CN(c2ccccc2)CCO1 375.0